Computed bond dissociation enthalpies of CS(=O)(=O)c1ccnc(C(F)(F)F)n1 (gas phase, 298.15 K, ±2 kJ/mol)

{"bond": "C-S", "radicals_formed": "C[S](=O)=O + FC(F)(F)c1n[c]ccn1", "bond_dissociation_enthalpy_kj_per_mol": 310}
{"bond": "C-S", "radicals_formed": "methyl radical, [CH3] + O=[S](=O)c1ccnc(C(F)(F)F)n1", "bond_dissociation_enthalpy_kj_per_mol": 312}
{"bond": "C-C", "radicals_formed": "CS(=O)(=O)c1ccn[c]n1 + F[C](F)F", "bond_dissociation_enthalpy_kj_per_mol": 431}
{"bond": "C-H", "radicals_formed": "[CH2]S(=O)(=O)c1ccnc(C(F)(F)F)n1 + hydrogen atom, [H]", "bond_dissociation_enthalpy_kj_per_mol": 439}
{"bond": "C-H", "radicals_formed": "CS(=O)(=O)c1c[c]nc(C(F)(F)F)n1 + hydrogen atom, [H]", "bond_dissociation_enthalpy_kj_per_mol": 454}
{"bond": "C-F", "radicals_formed": "CS(=O)(=O)c1ccnc([C](F)F)n1 + fluorine atom, [F]", "bond_dissociation_enthalpy_kj_per_mol": 488}
{"bond": "C-H", "radicals_formed": "CS(=O)(=O)c1[c]cnc(C(F)(F)F)n1 + hydrogen atom, [H]", "bond_dissociation_enthalpy_kj_per_mol": 492}